# Reaction enthalpies from bond strengths (calculated, gas phase, 298.15 K, bond dissociation enthalpies in kJ/mol, ±2 kJ/mol)

CCC=CC(=O)CCl + hydrogen chloride, Cl → CCC=CCl + O=CCCl; broken C-C in CCC=CC(=O)CCl 407.5, Cl-H in hydrogen chloride, Cl 431.1; formed C-Cl in CCC=CCl 401.2, C-H in O=CCCl 373.4; ΔH 838.6 - 774.6 = 64.0 kJ/mol

O=[N+]([O-])C1COC(C(F)(F)F)C1 + hydrogen sulfide, S → O=[N+]([O-])C1COC(S)C1 + fluoroform, FC(F)F; broken C-C in O=[N+]([O-])C1COC(C(F)(F)F)C1 396.7, S-H in hydrogen sulfide, S 380.5; formed C-S in O=[N+]([O-])C1COC(S)C1 301.0, C-H in fluoroform, FC(F)F 446.1; ΔH 777.2 - 747.1 = 30.1 kJ/mol

COc1ccc2cccc(S)c2c1 + chlorine, ClCl → hydrogen chloride, Cl + Sc1cccc2ccc(OCCl)cc12; broken H-C in COc1ccc2cccc(S)c2c1 410.6, Cl-Cl in chlorine, ClCl 242.0; formed H-Cl in hydrogen chloride, Cl 431.1, C-Cl in Sc1cccc2ccc(OCCl)cc12 346.5; ΔH 652.6 - 777.6 = -125.0 kJ/mol